**Computed geometry and vibrations (isolated molecules, Å, at the energy minimum)**

**CCO[C@@H](CN[C@@H]1CCCO1)S[C@@]1(C(F)F)C[C@@H](F)N1, C12H21F3N2O2S**

Frequencies (harmonic, cm-1): 19, 26, 30, 48, 53, 57, 62, 86, 99, 109, 147, 157, 188, 200, 216, 224, 250, 256, 266, 293, 304, 381, 394, 403, 421, 452, 489, 504, 538, 570, 585, 628, 650, 696, 756, 765, 793, 827, 832, 835, 866, 869, 890, 934, 938, 950, 957, 986, 1004, 1040, 1068, 1074, 1079, 1100, 1106, 1110, 1117, 1126, 1137, 1141, 1151, 1164, 1169, 1183, 1191, 1227, 1235, 1250, 1258, 1265, 1276, 1283, 1309, 1315, 1325, 1329, 1341, 1351, 1362, 1366, 1372, 1400, 1403, 1405, 1411, 1431, 1443, 1469, 1477, 1493, 1495, 1507, 1509, 1519, 1524, 1532, 2956, 3000, 3008, 3010, 3042, 3050, 3070, 3072, 3077, 3107, 3108, 3116, 3116, 3128, 3131, 3136, 3138, 3142, 3178, 3529, 3576
Zero-point energy: 894 kJ/mol
Entropy at 298.15 K (vibrations below 60 cm^-1 counted as 60): 642.2 J/(mol K)
Rotational constants (GHz): 0.400, 0.183, 0.146

41
CCO[C@@H](CN[C@@H]1CCCO1)S[C@@]1(C(F)F)C[C@@H](F)N1 C12H21F3N2O2S
C 4.05 -2.91 0.58
C -1.47 2.36 -0.75
F -3.54 1.23 -0.66
H 1.99 -3.60 0.27
S -1.13 2.01 0.99
O -1.50 -0.67 0.66
H -2.81 3.95 -1.53
F 0.28 4.78 -0.79
H -0.57 4.58 -2.57
H -2.99 -2.81 0.95
H -2.04 4.39 0.02
H 4.92 -3.16 -0.01
H -3.92 -1.54 0.14
H 0.37 0.18 -0.94
C 0.67 0.05 0.11
C -2.40 1.34 -1.39
H 2.96 -3.55 -1.20
H -4.31 -2.00 1.80
C -0.53 0.29 1.01
H 0.46 -1.96 0.23
H -2.11 -1.11 2.57
N 1.20 -1.28 0.36
H 3.49 -1.25 1.87
H 5.05 -1.01 1.06
C 4.06 -1.43 0.95
C 2.77 -3.05 -0.26
C -2.54 -0.81 1.61
H 2.12 -1.37 -1.55
C -1.93 3.83 -0.91
H -1.95 0.35 -1.49
N -0.33 2.67 -1.63
H 1.44 0.78 0.34
C -0.60 4.08 -1.61
C 2.32 -1.60 -0.50
H 0.59 2.37 -1.35
F -2.77 1.77 -2.62
O 3.43 -0.79 -0.15
H 4.04 -3.56 1.46
C -3.50 -1.86 1.09
H -3.05 0.15 1.74
H -0.22 0.16 2.05

**CCO[C@@H](CN[C@@H]1CCCO1)S[C@@]1(C(F)F)C[C@H](F)N1, C12H21F3N2O2S**

Frequencies (harmonic, cm-1): 23, 33, 44, 52, 60, 71, 80, 93, 109, 122, 128, 151, 178, 186, 204, 242, 249, 261, 268, 288, 323, 364, 376, 397, 436, 472, 496, 537, 555, 576, 596, 652, 676, 694, 718, 726, 809, 827, 854, 860, 879, 884, 904, 930, 945, 961, 988, 1003, 1018, 1055, 1059, 1064, 1072, 1085, 1096, 1111, 1127, 1130, 1144, 1148, 1150, 1156, 1181, 1191, 1195, 1223, 1236, 1239, 1251, 1263, 1274, 1308, 1314, 1324, 1328, 1337, 1342, 1346, 1367, 1370, 1393, 1397, 1403, 1408, 1424, 1440, 1476, 1476, 1485, 1494, 1497, 1509, 1512, 1527, 1531, 1546, 2975, 2998, 3003, 3015, 3051, 3060, 3067, 3070, 3070, 3079, 3085, 3106, 3106, 3119, 3132, 3135, 3135, 3138, 3176, 3399, 3514
Zero-point energy: 896 kJ/mol
Entropy at 298.15 K (vibrations below 60 cm^-1 counted as 60): 635.5 J/(mol K)
Rotational constants (GHz): 0.386, 0.244, 0.178

41
CCO[C@@H](CN[C@@H]1CCCO1)S[C@@]1(C(F)F)C[C@H](F)N1 C12H21F3N2O2S
H -1.02 -2.02 0.19
H 3.65 1.05 1.38
C -1.33 -1.94 -1.82
H 1.04 -0.63 -0.60
N -0.84 -1.37 -0.57
H -0.53 -3.88 -1.21
H -2.90 1.60 2.88
C 0.71 -2.79 -2.68
H 0.40 -1.42 -4.37
H -3.11 3.82 1.72
H 0.42 2.40 0.18
H 1.06 -0.64 -2.92
H -1.41 4.15 2.08
H -1.21 -3.81 -2.85
H 2.96 -0.17 2.49
H 2.76 -1.75 0.55
C -0.63 -3.26 -2.10
C -1.40 -0.06 -0.28
N 1.80 -0.02 -0.28
C -1.32 0.32 1.19
S 0.25 -0.06 2.04
F 2.38 2.72 0.16
C 1.30 2.18 0.77
C 2.93 -0.70 0.30
H -0.88 0.69 -0.87
H -2.58 4.03 3.39
H -2.46 0.01 -0.57
H -2.04 -0.28 1.77
C 1.52 0.68 0.97
F 1.18 2.80 1.98
C -2.30 3.63 2.42
C 2.92 0.26 1.49
H -1.20 1.96 3.22
H -2.42 -1.99 -1.84
H 1.45 -2.69 -1.89
F 4.06 -0.66 -0.48
C 0.38 -1.41 -3.28
O -1.68 1.68 1.23
H 1.10 -3.48 -3.42
C -2.02 2.15 2.53
O -0.97 -1.10 -2.89

**CCO[C@@H](CN[C@@H]1CCCO1)S[C@]1(C(F)F)C[C@H](F)N1, C12H21F3N2O2S**

Frequencies (harmonic, cm-1): 21, 31, 36, 49, 58, 64, 75, 85, 102, 124, 136, 158, 182, 198, 199, 241, 252, 268, 277, 293, 318, 385, 394, 410, 418, 444, 486, 503, 534, 574, 582, 629, 665, 674, 709, 723, 795, 826, 828, 852, 863, 895, 902, 917, 948, 950, 961, 978, 997, 1003, 1042, 1078, 1083, 1088, 1100, 1101, 1111, 1120, 1136, 1137, 1145, 1169, 1183, 1192, 1197, 1222, 1222, 1242, 1264, 1274, 1284, 1309, 1310, 1320, 1331, 1341, 1348, 1364, 1365, 1370, 1375, 1393, 1398, 1406, 1420, 1425, 1441, 1466, 1490, 1495, 1502, 1504, 1506, 1510, 1532, 1533, 2994, 2998, 3011, 3012, 3040, 3049, 3053, 3065, 3084, 3087, 3106, 3113, 3114, 3121, 3130, 3131, 3134, 3172, 3180, 3518, 3566
Zero-point energy: 894 kJ/mol
Entropy at 298.15 K (vibrations below 60 cm^-1 counted as 60): 637.5 J/(mol K)
Rotational constants (GHz): 0.384, 0.231, 0.182

41
CCO[C@@H](CN[C@@H]1CCCO1)S[C@]1(C(F)F)C[C@H](F)N1 C12H21F3N2O2S
H -2.88 2.53 -0.37
H -0.89 -2.03 -1.60
C 2.28 -0.88 -3.59
C 3.48 -0.40 -2.79
H 1.53 -1.08 1.45
H 2.37 0.80 -1.38
H 0.48 1.19 4.17
C -0.50 -1.74 -0.62
H -3.39 0.58 1.07
H -2.47 -1.91 0.16
C -0.40 1.00 3.55
H 1.66 -0.03 -3.90
C -3.33 0.47 -0.01
H -0.59 1.33 0.61
H 3.94 0.49 -3.21
H 2.09 -2.13 -0.78
H 3.54 -0.24 -0.60
F -2.10 2.28 2.42
H 2.53 -1.47 -4.47
C 1.76 -1.26 -1.35
O -2.02 0.03 -0.38
H 4.23 -1.19 -2.75
H 0.24 0.05 -1.23
H -3.52 1.67 -1.78
C 1.28 -0.53 2.35
S -1.38 -1.11 2.02
H -0.33 3.12 2.72
C -3.59 1.78 -0.70
H -1.24 0.67 4.16
N 0.57 -0.76 -0.73
C -1.64 -1.19 0.21
O 1.56 -1.72 -2.70
F 2.25 0.40 2.57
H -0.11 -2.63 -0.13
C -0.08 0.14 2.30
H -4.06 -0.29 -0.32
N -0.13 1.36 1.50
H -4.59 2.14 -0.45
C 2.84 -0.18 -1.43
F 1.31 -1.37 3.42
C -0.72 2.12 2.57

**CSCNC(=O)CS, C4H9NOS2**

Frequencies (harmonic, cm-1): 34, 68, 78, 100, 160, 176, 239, 263, 315, 384, 441, 535, 612, 646, 714, 756, 771, 808, 855, 963, 977, 1013, 1047, 1106, 1214, 1255, 1274, 1289, 1334, 1365, 1445, 1463, 1474, 1486, 1560, 1739, 2705, 3051, 3079, 3080, 3141, 3144, 3146, 3153, 3594
Zero-point energy: 347 kJ/mol
Entropy at 298.15 K (vibrations below 60 cm^-1 counted as 60): 426.3 J/(mol K)
Rotational constants (GHz): 2.463, 0.698, 0.633

17
CSCNC(=O)CS C4H9NOS2
H -1.75 -1.20 -1.61
H 1.08 -3.15 1.39
H 1.63 -2.37 -0.11
H 0.02 -1.16 -1.75
H -1.74 3.17 -0.06
S -0.77 -2.53 0.06
C 0.91 -2.33 0.70
C 0.37 0.91 -0.39
S -1.24 2.76 1.10
H 0.98 2.00 1.33
H 1.01 -1.39 1.23
H -1.51 0.45 0.21
O 1.39 0.62 -0.99
C 0.35 2.18 0.45
H 0.83 2.96 -0.13
C -0.82 -1.11 -1.06
N -0.75 0.17 -0.39